Conformers (computed, gas phase, atoms numbered as in the SMILES, hydrogens last, ±0.4 kJ/mol)

**C=C[C@H]1CC[C@@](NO)(C(C)(C)C)NC1**

conformer: shape, relative energy (kJ/mol)
1: C1-C2-C3-C4 114°; C5-C6-N7-O8 -163°; C6-N7-O8-H24 -126°; C5-C6-C9-C10 49°, 0.00
2: C1-C2-C3-C4 -122°; C5-C6-N7-O8 -70°; C6-N7-O8-H24 -37°; C5-C6-C9-C10 49°; C2 on C3 equatorial; N7 on C6 equatorial; C9 on C6 axial; hydrogen bond O8-H···N13 1.97 Å, 0.73
3: C1-C2-C3-C4 120°; C5-C6-N7-O8 -152°; C6-N7-O8-H24 33°; C5-C6-C9-C10 65°; hydrogen bond O8-H···N13 1.94 Å, 3.79
4: C1-C2-C3-C4 -120°; C5-C6-N7-O8 -69°; C6-N7-O8-H24 124°; C5-C6-C9-C10 176°; hydrogen bond N13-H···O8 2.07 Å, 5.80
5: C1-C2-C3-C4 126°; C5-C6-N7-O8 -66°; C6-N7-O8-H24 124°; C5-C6-C9-C10 -49°; hydrogen bond N13-H···O8 2.22 Å, 7.20

**CSN1CCC(CO)CC1**

1: C1-S2-N3-C4 67°; C5-C6-C7-O8 -178°; C6-C7-O8-H21 68°; S2 on N3 equatorial; C7 on C6 equatorial, 0.00
2: C1-S2-N3-C4 -113°; C5-C6-C7-O8 -62°; C6-C7-O8-H21 -178°; S2 on N3 equatorial; C7 on C6 equatorial, 3.90
3: C1-S2-N3-C4 -111°; C5-C6-C7-O8 62°; C6-C7-O8-H21 180°; S2 on N3 equatorial; C7 on C6 equatorial, 6.23
4: C1-S2-N3-C4 -114°; C5-C6-C7-O8 62°; C6-C7-O8-H21 -177°; S2 on N3 axial; C7 on C6 equatorial, 6.39
5: C1-S2-N3-C4 -108°; C5-C6-C7-O8 60°; C6-C7-O8-H21 69°; S2 on N3 equatorial; C7 on C6 equatorial, 6.58

**O=S(=O)(c1cccc(CSc2ccccc2)c1)c1cnno1**

1: O1-S2-C4-C5 20°; C7-C8-C9-S10 73°; C8-C9-S10-C11 58°; C9-S10-C11-C12 83°; O1-S2-C18-C19 122°, 0.00
2: O1-S2-C4-C5 -21°; C7-C8-C9-S10 -71°; C8-C9-S10-C11 -61°; C9-S10-C11-C12 -77°; O1-S2-C18-C19 4°, 5.85
3: O1-S2-C4-C5 5°; C7-C8-C9-S10 64°; C8-C9-S10-C11 53°; C9-S10-C11-C12 -106°; O1-S2-C18-C19 -7°, 6.11
4: O1-S2-C4-C5 -18°; C7-C8-C9-S10 -114°; C8-C9-S10-C11 49°; C9-S10-C11-C12 75°; O1-S2-C18-C19 -130°, 7.23
5: O1-S2-C4-C5 -22°; C7-C8-C9-S10 81°; C8-C9-S10-C11 58°; C9-S10-C11-C12 -98°; O1-S2-C18-C19 -129°, 9.21

**CN(C)[C@H]1O[C@H]1CF**

1: C1-N2-C4-O5 77°; O5-C6-C7-F8 167°, 0.00
2: C1-N2-C4-O5 72°; O5-C6-C7-F8 -88°, 3.31
3: C1-N2-C4-O5 -173°; O5-C6-C7-F8 -93°, 19.47